Cactus cut from calcium oxide, Ca23O23, heated, 1.5 ps at each temperature, calculated

temperature (K): 300, 700, 1100, 1600, 2200
bonds left from before heating: 100%, 97%, 90%, 90%, 86%
pieces: 1, 1, 1, 1, 1
outcome: holds its shape, holds its shape, bends but holds, bends but holds, bends but holds

Relaxed (Å):
Ca (-4.76, 0.06, 9.58); O (-4.50, -0.14, 11.68); O (-4.68, 2.14, 9.79); Ca (-4.41, 2.02, 11.89); Ca (-2.15, 0.08, 7.01); O (-2.49, -0.22, 9.15); Ca (-2.31, -0.27, 11.47); O (-2.25, 2.13, 7.09); Ca (-2.46, 2.36, 9.30); O (-2.28, 1.97, 11.58); Ca (0.22, 0.15, 0.15); O (0.33, 0.07, 2.35); Ca (0.47, 0.09, 4.57); O (0.08, 0.01, 6.81); Ca (0.06, -0.05, 9.31); O (-0.05, -0.34, 11.61); Ca (0.61, -0.39, 13.74); O (0.04, 2.28, 0.18); Ca (0.03, 2.40, 2.40); O (0.31, 2.27, 4.60); Ca (-0.11, 2.54, 6.86); O (0.01, 2.22, 9.32); Ca (-0.06, 2.09, 11.83); O (0.42, 1.71, 14.00); O (2.36, 0.40, 0.05); Ca (2.58, 0.32, 2.23); O (2.80, 0.27, 4.59); Ca (2.40, 0.47, 7.01); O (2.29, -0.25, 9.13); Ca (2.99, -0.00, 11.42); O (2.71, -0.13, 13.59); Ca (2.16, 2.55, 0.06); O (2.31, 2.54, 2.25); Ca (2.55, 2.67, 4.51); O (2.23, 2.76, 6.99); Ca (2.30, 2.58, 9.47); O (2.31, 2.17, 11.62); Ca (2.50, 2.01, 13.79); Ca (4.94, 0.53, 5.22); O (4.72, -0.19, 7.26); Ca (5.58, 0.99, 9.07); O (4.75, 2.62, 5.22); Ca (4.25, 3.61, 7.05); O (4.54, 2.82, 8.98); Ca (4.00, -1.57, 8.82); O (4.94, -0.58, 10.38)


Cross cut from silicon, H16Si10, heated, 1.5 ps at each temperature

| temperature (K) | bonds left from before heating | pieces | outcome |
| --- | --- | --- | --- |
| 300 | 100% | 1 | holds its shape |
| 700 | 100% | 1 | holds its shape |
| 1100 | 100% | 1 | holds its shape |
| 1600 | 100% | 1 | holds its shape |
| 2200 | 100% | 1 | holds its shape |

Relaxed (Å):
Si (-4.04, 1.35, 1.37); Si (-2.69, 0.01, 2.72); Si (-2.70, 2.70, 0.01); Si (-1.35, -1.33, 1.35); Si (-1.35, 1.36, -1.33); Si (-1.33, 1.36, 4.05); Si (-1.35, 4.05, 1.36); Si (0.00, 0.01, 0.01); Si (0.01, 2.71, 2.71); Si (1.34, 1.36, 1.35); H (-4.90, 0.49, 0.52); H (-4.91, 2.20, 2.21); H (-3.54, -0.85, 3.58); H (-3.56, 3.56, -0.84); H (-2.21, -2.19, 0.50); H (-0.50, -2.21, 2.19); H (-2.20, 0.51, -2.20); H (-0.50, 2.22, -2.20); H (-2.18, 2.20, 4.93); H (-0.48, 0.51, 4.92); H (-2.20, 4.91, 2.21); H (-0.51, 4.92, 0.51); H (0.86, -0.84, -0.85); H (0.86, 3.57, 3.56); H (2.22, 0.51, 2.20); H (2.21, 2.21, 0.50)


Dog cut from zinc oxide, Zn22O22, heated, 1.5 ps at each temperature

| temperature (K) | bonds left from before heating | pieces | outcome |
| --- | --- | --- | --- |
| 300 | 98% | 1 | bends but holds |
| 700 | 98% | 1 | bends but holds |
| 1100 | 97% | 1 | bends but holds |
| 1600 | 95% | 1 | holds its shape |
| 2200 | 71% | 1 | rearranges |


Dumbbell cut from gallium nitride, Ga12N12, heated, 1.5 ps at each temperature

| temperature (K) | bonds left from before heating | pieces | outcome |
| --- | --- | --- | --- |
| 300 | 100% | 1 | bends but holds |
| 700 | 97% | 1 | bends but holds |
| 1100 | 90% | 1 | bends but holds |
| 1600 | 69% | 2 | loses its order and sheds a piece |
| 2200 | 59% | 2 | loses its order and sheds a piece |

Pieces at the end of 1600 K: Ga12N10 and N2

Relaxed (Å):
Ga (-9.09, -1.90, -1.51); N (-7.28, -1.68, -1.02); Ga (-5.92, -2.85, -0.95); Ga (-6.35, -0.09, -0.48); N (-4.31, -3.49, -0.71); N (-4.58, -0.16, -0.09); Ga (-3.56, -1.90, -0.21); N (-2.17, -0.85, 0.31); Ga (-3.05, 0.81, 0.45); N (-2.84, 2.54, 0.83); Ga (-1.26, 3.06, 1.29); N (0.13, 3.98, 1.85); Ga (1.73, 3.42, 1.51); N (3.47, 3.17, 1.41); Ga (4.34, 1.93, 0.42); Ga (5.11, 4.04, 2.33); N (4.23, 0.59, -0.88); N (6.15, 2.60, 1.08); N (7.36, 4.03, -1.81); Ga (5.86, -0.24, -0.60); Ga (6.96, 0.86, 1.33); Ga (7.06, 2.57, -0.64); N (6.18, -0.85, 1.23); N (7.51, 0.75, -0.59)


Elephant cut from gallium nitride, Ga29N29, heated, 1.5 ps at each temperature

temperature (K)	bonds left from before heating	pieces	outcome
300	97%	1	holds its shape
700	91%	1	bends but holds
1100	85%	1	bends but holds
1600	82%	2	loses a piece
2200	78%	2	loses a piece

Pieces at the end of 1600 K: Ga28N29 and Ga


Windmill cut from lithium fluoride, Li18F18, heated, 1.5 ps at each temperature

temperature (K),bonds left from before heating,pieces,outcome
300,100%,1,bends but holds
700,93%,1,bends but holds
1100,68%,1,loses its order
1600,52%,1,loses its order
2200,27%,1,loses its order